Conformers (computed, gas phase, atoms numbered as in the SMILES, hydrogens last, from a machine-learned potential, ±0.1 kcal/mol):

**CC(=O)c1ccc(C#Cc2ncc[nH]2)[nH]1**

conformer	shape	ΔE (kcal/mol)
1	C1-C2-C4-C5 0°	0.00
2	C1-C2-C4-C5 -180°	3.60

**CC(=O)c1ccc(C#N)c(C(=O)Oc2ccncc2)c1C(C)=O**

conformer	shape	ΔE (kcal/mol)
1	C1-C2-C4-C5 7°; C7-C10-C11-O12 -127°; C10-C11-O13-C14 -178°; C11-O13-C14-C15 121°; C10-C20-C21-C22 -106°	0.00
2	C1-C2-C4-C5 -9°; C7-C10-C11-O12 -50°; C10-C11-O13-C14 170°; C11-O13-C14-C15 -72°; C10-C20-C21-C22 110°	1.12
3	C1-C2-C4-C5 -8°; C7-C10-C11-O12 -46°; C10-C11-O13-C14 172°; C11-O13-C14-C15 79°; C10-C20-C21-C22 108°	1.31
4	C1-C2-C4-C5 -141°; C7-C10-C11-O12 -138°; C10-C11-O13-C14 -173°; C11-O13-C14-C15 -56°; C10-C20-C21-C22 60°	3.17

**CC(=O)c1ccc(C#N)cc1SCN1CC[C@H](C)C1**

conformer	shape	ΔE (kcal/mol)
1	C1-C2-C4-C5 -136°; C10-C11-S12-C13 -102°; C11-S12-C13-N14 -74°; S12-C13-N14-C15 146°	0.00
2	C1-C2-C4-C5 -99°; C10-C11-S12-C13 -105°; C11-S12-C13-N14 -151°; S12-C13-N14-C15 -60°	0.24
3	C1-C2-C4-C5 -128°; C10-C11-S12-C13 -88°; C11-S12-C13-N14 -64°; S12-C13-N14-C15 -80°	0.50
4	C1-C2-C4-C5 -94°; C10-C11-S12-C13 -97°; C11-S12-C13-N14 63°; S12-C13-N14-C15 -167°	0.58
5	C1-C2-C4-C5 -129°; C10-C11-S12-C13 -120°; C11-S12-C13-N14 43°; S12-C13-N14-C15 75°	0.80

**CC(=O)c1ccc(C(=O)Oc2ccnnc2N)cc1[Si](C)(C)C**

conformer	shape	ΔE (kcal/mol)
1	C1-C2-C4-C5 -2°; C6-C7-C8-O9 -1°; C7-C8-O10-C11 180°; C8-O10-C11-C12 125°; N15-C16-N17-H31 -135°; hydrogen bond N17-H···O9 2.13 Å	0.00
2	C1-C2-C4-C5 0°; C6-C7-C8-O9 4°; C7-C8-O10-C11 179°; C8-O10-C11-C12 -125°; N15-C16-N17-H31 135°; hydrogen bond N17-H···O9 2.13 Å	0.02
3	C1-C2-C4-C5 -5°; C6-C7-C8-O9 -176°; C7-C8-O10-C11 180°; C8-O10-C11-C12 -124°; N15-C16-N17-H31 135°; hydrogen bond N17-H···O9 2.14 Å	0.15
4	C1-C2-C4-C5 -3°; C6-C7-C8-O9 -173°; C7-C8-O10-C11 -179°; C8-O10-C11-C12 54°; N15-C16-N17-H31 17°	0.85

**CC(=O)c1ccc(C(=O)c2cccc(S(C)(=O)=O)c2)cc1**

conformer	shape	ΔE (kcal/mol)
1	C1-C2-C4-C5 -179°; C6-C7-C8-O9 -28°; C7-C8-C10-C11 152°; C13-C14-S15-C16 93°	0.00
2	C1-C2-C4-C5 2°; C6-C7-C8-O9 -150°; C7-C8-C10-C11 -152°; C13-C14-S15-C16 -90°	0.01
3	C1-C2-C4-C5 -179°; C6-C7-C8-O9 -151°; C7-C8-C10-C11 34°; C13-C14-S15-C16 99°	0.74
4	C1-C2-C4-C5 3°; C6-C7-C8-O9 -150°; C7-C8-C10-C11 34°; C13-C14-S15-C16 99°	0.87

**CC(=O)c1ccc([C@](C)(Br)CO)c(NO)n1**

conformer	shape	ΔE (kcal/mol)
1	C1-C2-C4-C5 179°; C6-C7-C8-C9 -4°; C7-C8-C11-O12 -61°; C8-C11-O12-H27 84°; C7-C13-N14-O15 -171°; hydrogen bond O15-H···N16 1.87 Å	0.00
2	C1-C2-C4-C5 -180°; C6-C7-C8-C9 -6°; C7-C8-C11-O12 179°; C8-C11-O12-H27 -71°; C7-C13-N14-O15 -171°; hydrogen bond O15-H···N16 1.86 Å	0.14
3	C1-C2-C4-C5 180°; C6-C7-C8-C9 -121°; C7-C8-C11-O12 -67°; C8-C11-O12-H27 -79°; C7-C13-N14-O15 171°; hydrogen bond O15-H···N16 1.87 Å	1.24
4	C1-C2-C4-C5 179°; C6-C7-C8-C9 -121°; C7-C8-C11-O12 -68°; C8-C11-O12-H27 -158°; C7-C13-N14-O15 171°; hydrogen bond O15-H···N16 1.86 Å	1.71
5	C1-C2-C4-C5 -178°; C6-C7-C8-C9 -127°; C7-C8-C11-O12 -73°; C8-C11-O12-H27 66°; C7-C13-N14-O15 170°; hydrogen bond O15-H···N16 1.87 Å	2.39